Isomers of C11H19Br2NO2, calculated (gas phase, 298.15 K, from a machine-learned potential, ±0.3 kcal/mol)

isomer                                      ΔH relative to the lowest isomer listed (kcal/mol)
CC(C)[C@@H]1OCC[C@H]2COC(Br)(Br)[C@@]21CN   11.7
CC(C)[C@@H]1OCC[C@@H]2COC(Br)(Br)[C@@]21CN  2.8
CC(C)[C@@H]1OCC[C@@H]2COC(Br)(Br)[C@]21CN   0.9
CC(C)[C@@H]1OCC[C@H]2COC(Br)(Br)[C@]21CN    0.0